One bond to hydrogen stretched or pressed: calculated positions (Å) and forces (eV/Å, ±0.009); atoms in the order of the SMILES, hydrogens last

molecule                                   bond     relaxed length (Å)  length (Å)  force on H, away from its neighbour (eV/Å)  energy above the relaxed shape (eV)
CC(=O)O[C@H](CC#N)Cc1ccc([N+](=O)[O-])cc1  C1–H20   1.09                1.00        3.74                                        0.15
C#CCc1cccc(/C=C\c2cccs2)c1                 C14–H27  1.08                1.40        -4.95                                       1.08
Nc1cccc2ccccc12                            C10–H20  1.08                1.30        -4.18                                       0.55
O=C(O)c1cc(CCl)on1                         C7–H14   1.09                1.00        3.80                                        0.15
FC(F)/C=C/C=C/C=C/c1ccco1                  C5–H17   1.09                1.00        3.87                                        0.15
CC(=O)OOCc1ccc(F)cc1                       C13–H22  1.08                0.95        6.72                                        0.38
C=C(O)/C=C\OC                              O3–H10   0.97                0.86        8.78                                        0.44

**CC(=O)O[C@H](CC#N)Cc1ccc([N+](=O)[O-])cc1**

C1: at (3.94, -0.33, 3.06); force (-2.38, -0.37, 2.57)
C2: at (2.61, 0.19, 2.61); force (-0.02, -0.02, 0.09)
O3: at (1.94, 1.00, 3.19); force (-0.02, 0.01, -0.01)
O4: at (2.24, -0.38, 1.45); force (0.00, 0.00, 0.01)
C5: at (0.97, 0.03, 0.93); force (0.01, -0.01, -0.02)
C6: at (-0.16, -0.66, 1.69); force (-0.02, 0.01, 0.00)
C7: at (-0.15, -2.11, 1.50); force (0.00, -0.01, 0.00)
N8: at (-0.13, -3.25, 1.31); force (0.00, 0.01, 0.00)
C9: at (1.00, -0.31, -0.56); force (-0.01, 0.01, 0.00)
C10: at (-0.28, 0.06, -1.24); force (0.01, -0.01, 0.00)
C11: at (-1.21, -0.92, -1.60); force (-0.01, 0.02, -0.01)
C12: at (-2.42, -0.57, -2.20); force (-0.02, -0.01, 0.00)
C13: at (-2.67, 0.77, -2.43); force (0.02, -0.02, 0.01)
N14: at (-3.95, 1.15, -3.06); force (0.00, 0.01, 0.00)
O15: at (-4.71, 0.25, -3.38); force (-0.01, -0.02, 0.00)
O16: at (-4.16, 2.34, -3.23); force (0.00, 0.01, 0.00)
C17: at (-1.77, 1.77, -2.10); force (-0.02, 0.02, 0.00)
C18: at (-0.57, 1.40, -1.51); force (0.03, 0.02, 0.02)
H19: at (4.26, 0.20, 3.95); force (-0.05, -0.02, 0.03)
H20: at (4.62, -0.21, 2.33); force (2.52, 0.43, -2.73)
H21: at (3.86, -1.39, 3.27); force (-0.05, -0.03, 0.06)
H22: at (0.86, 1.10, 1.08); force (0.00, 0.00, 0.00)
H23: at (-0.08, -0.42, 2.75); force (0.00, 0.00, 0.00)
H24: at (-1.12, -0.27, 1.34); force (0.01, -0.01, 0.00)
H25: at (1.19, -1.38, -0.66); force (0.00, 0.00, 0.00)
H26: at (1.84, 0.22, -1.00); force (0.00, 0.00, 0.00)
H27: at (-1.00, -1.96, -1.40); force (0.00, -0.01, 0.00)
H28: at (-3.15, -1.31, -2.48); force (0.01, 0.01, 0.00)
H29: at (-2.01, 2.80, -2.31); force (0.01, 0.00, 0.00)
H30: at (0.15, 2.17, -1.25); force (-0.02, -0.02, -0.01)

**C#CCc1cccc(/C=C\c2cccs2)c1**

C1: at (-3.13, 3.34, 1.95); force (0.00, 0.03, 0.02)
C2: at (-2.70, 2.50, 1.20); force (0.01, -0.03, -0.02)
C3: at (-2.19, 1.48, 0.29); force (-0.01, 0.00, 0.01)
C4: at (-0.69, 1.55, 0.05); force (0.01, -0.03, -0.02)
C5: at (0.11, 2.56, 0.56); force (-0.03, 0.00, 0.01)
C6: at (1.47, 2.58, 0.28); force (0.06, 0.01, -0.01)
C7: at (2.04, 1.58, -0.50); force (0.00, 0.01, 0.01)
C8: at (1.25, 0.54, -1.01); force (0.00, 0.00, 0.00)
C9: at (1.86, -0.51, -1.84); force (0.00, -0.03, -0.01)
C10: at (1.64, -1.83, -1.78); force (0.00, 0.01, -0.02)
C11: at (0.85, -2.54, -0.78); force (0.01, 0.04, 0.04)
C12: at (0.66, -2.28, 0.56); force (-0.01, -0.05, -0.07)
C13: at (-0.15, -3.24, 1.21); force (-0.17, -0.15, 0.24)
C14: at (-0.58, -4.22, 0.36); force (-2.61, -3.53, 0.91)
S15: at (0.02, -3.99, -1.22); force (-0.10, -0.18, -0.05)
C16: at (-0.11, 0.55, -0.73); force (-0.01, 0.02, 0.01)
H17: at (-3.52, 4.08, 2.61); force (0.00, 0.00, 0.00)
H18: at (-2.71, 1.57, -0.66); force (0.00, 0.00, 0.00)
H19: at (-2.44, 0.50, 0.69); force (0.00, 0.01, 0.00)
H20: at (-0.33, 3.34, 1.17); force (0.00, 0.01, 0.01)
H21: at (2.09, 3.37, 0.67); force (-0.01, -0.01, -0.01)
H22: at (3.10, 1.60, -0.72); force (-0.01, 0.00, 0.00)
H23: at (2.57, -0.16, -2.59); force (-0.01, 0.00, 0.01)
H24: at (2.13, -2.45, -2.52); force (0.00, 0.01, 0.00)
H25: at (1.10, -1.42, 1.05); force (-0.01, 0.00, 0.01)
H26: at (-0.41, -3.20, 2.26); force (0.01, 0.01, -0.02)
H27: at (-1.39, -5.32, 0.66); force (2.88, 3.88, -1.06)
H28: at (-0.73, -0.24, -1.14); force (0.00, 0.00, 0.00)

**Nc1cccc2ccccc12**

N1: at (1.09, 1.38, -2.07); force (0.04, -0.03, -0.01)
C2: at (1.09, 0.54, -0.95); force (0.04, 0.03, -0.04)
C3: at (2.27, 0.02, -0.46); force (-0.03, 0.00, 0.01)
C4: at (2.28, -0.79, 0.69); force (0.02, -0.01, 0.01)
C5: at (1.12, -1.10, 1.34); force (0.00, 0.01, 0.00)
C6: at (-0.11, -0.58, 0.87); force (-0.07, 0.00, 0.02)
C7: at (-1.33, -0.87, 1.52); force (-0.01, 0.00, 0.00)
C8: at (-2.52, -0.36, 1.07); force (0.07, -0.02, 0.01)
C9: at (-2.54, 0.50, -0.05); force (-0.06, 0.19, -0.22)
C10: at (-1.37, 0.80, -0.71); force (-0.11, 2.29, -2.84)
C11: at (-0.13, 0.26, -0.28); force (0.03, 0.17, -0.23)
H12: at (1.95, 1.33, -2.60); force (0.01, 0.00, 0.01)
H13: at (0.30, 1.26, -2.68); force (0.01, 0.00, 0.02)
H14: at (3.20, 0.23, -0.98); force (0.01, 0.01, 0.00)
H15: at (3.22, -1.19, 1.05); force (-0.01, 0.01, -0.01)
H16: at (1.12, -1.73, 2.22); force (0.00, -0.01, 0.00)
H17: at (-1.31, -1.52, 2.39); force (0.00, -0.01, 0.01)
H18: at (-3.45, -0.59, 1.58); force (0.00, 0.01, -0.01)
H19: at (-3.47, 0.92, -0.39); force (-0.01, -0.01, 0.02)
H20: at (-1.41, 1.61, -1.72); force (0.06, -2.60, 3.27)

**O=C(O)c1cc(CCl)on1**

O1: at (1.01, -2.10, 2.25); force (0.00, 0.02, 0.00)
C2: at (0.92, -0.91, 2.19); force (0.02, 0.00, 0.03)
O3: at (1.29, -0.10, 3.19); force (-0.01, 0.00, -0.03)
C4: at (0.37, -0.21, 1.00); force (-0.01, 0.00, -0.01)
C5: at (-0.09, -0.78, -0.22); force (0.00, 0.02, 0.00)
C6: at (-0.47, 0.31, -0.94); force (0.05, -0.08, 0.02)
C7: at (-1.03, 0.48, -2.29); force (2.56, -2.61, 0.04)
Cl8: at (0.23, 1.00, -3.45); force (0.03, 0.00, -0.02)
O9: at (-0.26, 1.44, -0.22); force (0.00, 0.01, -0.02)
N10: at (0.27, 1.10, 1.00); force (0.01, -0.01, 0.01)
H11: at (1.14, 0.82, 2.93); force (0.00, -0.02, 0.01)
H12: at (-0.12, -1.81, -0.49); force (0.00, 0.00, 0.00)
H13: at (-1.44, -0.46, -2.65); force (0.05, -0.03, 0.01)
H14: at (-1.74, 1.18, -2.30); force (-2.68, 2.70, -0.05)

**FC(F)/C=C/C=C/C=C/c1ccco1**

F1: at (-2.96, -0.47, -5.58); force (0.00, 0.00, 0.00)
C2: at (-2.16, 0.51, -5.06); force (0.03, -0.01, 0.01)
F3: at (-2.98, 1.50, -4.62); force (0.00, 0.01, 0.03)
C4: at (-1.33, -0.04, -3.96); force (0.06, -0.07, -0.02)
C5: at (-1.30, 0.46, -2.72); force (2.10, -2.91, -0.83)
C6: at (-0.49, -0.08, -1.66); force (0.05, -0.06, -0.02)
C7: at (-0.48, 0.43, -0.41); force (-0.02, 0.02, 0.01)
C8: at (0.33, -0.10, 0.66); force (-0.01, 0.03, 0.02)
C9: at (0.34, 0.42, 1.91); force (0.00, -0.02, -0.03)
C10: at (1.12, -0.09, 3.00); force (0.01, -0.02, -0.02)
C11: at (1.24, 0.31, 4.30); force (0.01, 0.00, 0.02)
C12: at (2.18, -0.57, 4.91); force (-0.01, 0.02, 0.02)
C13: at (2.56, -1.44, 3.94); force (0.02, -0.03, -0.01)
O14: at (1.93, -1.16, 2.77); force (-0.02, 0.03, 0.00)
H15: at (-1.58, 0.92, -5.89); force (-0.01, -0.01, 0.01)
H16: at (-0.72, -0.90, -4.23); force (0.00, 0.00, -0.02)
H17: at (-1.88, 1.25, -2.51); force (-2.22, 3.06, 0.83)
H18: at (0.13, -0.94, -1.88); force (0.01, -0.02, 0.01)
H19: at (-1.10, 1.29, -0.18); force (0.01, -0.01, 0.01)
H20: at (0.96, -0.96, 0.44); force (0.01, -0.01, -0.01)
H21: at (-0.29, 1.27, 2.14); force (0.00, 0.01, 0.00)
H22: at (0.72, 1.14, 4.75); force (0.00, 0.00, 0.00)
H23: at (2.53, -0.56, 5.93); force (0.00, 0.00, 0.00)
H24: at (3.24, -2.27, 3.92); force (-0.01, 0.01, 0.00)

**CC(=O)OOCc1ccc(F)cc1**

C1: at (0.09, 1.77, -2.77); force (0.00, -0.01, -0.03)
C2: at (-0.41, 1.92, -1.36); force (-0.02, -0.01, -0.01)
O3: at (0.03, 2.64, -0.51); force (0.02, 0.01, 0.03)
O4: at (-1.48, 1.09, -1.21); force (0.00, -0.01, 0.00)
O5: at (-2.03, 1.21, 0.12); force (0.01, 0.03, 0.00)
C6: at (-1.99, -0.10, 0.68); force (-0.01, -0.01, 0.00)
C7: at (-0.59, -0.61, 0.90); force (0.06, -0.15, -0.03)
C8: at (-0.25, -1.90, 0.51); force (-0.04, 0.00, -0.01)
C9: at (1.03, -2.40, 0.74); force (0.00, 0.04, 0.02)
C10: at (1.95, -1.58, 1.34); force (0.01, 0.02, 0.01)
F11: at (3.19, -2.04, 1.56); force (0.02, -0.01, 0.00)
C12: at (1.66, -0.28, 1.72); force (-0.02, -0.11, -0.05)
C13: at (0.37, 0.20, 1.50); force (1.51, -6.10, -1.62)
H14: at (0.94, 2.44, -2.91); force (-0.01, 0.00, 0.00)
H15: at (-0.70, 2.01, -3.48); force (0.01, 0.00, 0.01)
H16: at (0.40, 0.74, -2.94); force (0.00, 0.01, 0.01)
H17: at (-2.56, -0.79, 0.06); force (0.00, 0.00, 0.00)
H18: at (-2.51, 0.04, 1.62); force (0.00, 0.00, 0.00)
H19: at (-0.99, -2.53, 0.03); force (0.00, 0.00, 0.00)
H20: at (1.31, -3.41, 0.45); force (0.00, -0.02, -0.01)
H21: at (2.42, 0.33, 2.18); force (0.00, 0.01, 0.00)
H22: at (0.15, 1.09, 1.73); force (-1.54, 6.32, 1.69)

**C=C(O)/C=C\OC**

C1: at (-1.69, -2.22, 1.03); force (0.03, 0.03, -0.02)
C2: at (-0.97, -1.11, 0.78); force (-0.12, -0.16, 0.04)
O3: at (-1.14, -0.01, 1.56); force (-5.27, -6.29, 2.66)
C4: at (-0.02, -1.05, -0.33); force (0.00, 0.02, 0.01)
C5: at (0.75, -0.02, -0.68); force (0.04, 0.13, 0.02)
O6: at (0.79, 1.15, 0.03); force (-0.04, -0.07, -0.02)
C7: at (1.24, 2.27, -0.72); force (0.01, -0.05, 0.00)
H8: at (-2.38, -2.24, 1.86); force (0.00, -0.01, 0.00)
H9: at (-1.57, -3.09, 0.42); force (0.00, 0.01, 0.01)
H10: at (-0.61, 0.60, 1.28); force (5.37, 6.39, -2.72)
H11: at (0.06, -1.95, -0.93); force (-0.01, -0.01, 0.01)
H12: at (1.42, -0.07, -1.53); force (-0.02, -0.02, 0.01)
H13: at (1.30, 3.10, -0.04); force (0.00, 0.00, 0.00)
H14: at (2.22, 2.07, -1.15); force (0.00, 0.01, 0.00)
H15: at (0.53, 2.50, -1.52); force (0.00, 0.01, 0.00)